Bond lengths and angles (calculated, isolated molecules, atoms numbered as in the SMILES, hydrogens last):

C[C@H](N/C=N\O)c1c[nH]nn1

bond	length (Å)
C1-C2	1.520
C2-N3	1.453
N3-C4	1.366
C4=N5	1.283
N5-O6	1.425
C2-C7	1.502
C7:C8	1.372
C8:N9	1.351
N9:N10	1.339
N10:N11	1.301
N11:C7	1.363

angle	value (degrees)
C1-C2-N3	110.0
C1-C2-C7	111.2
N3-C2-C7	111.3
C2-N3-C4	119.2
N3-C4-N5	126.7
C4-N5-O6	108.5
C2-C7-C8	129.5
C2-C7-N11	122.2
C8-C7-N11	108.4
C7-C8-N9	103.7
C8-N9-N10	111.8
N9-N10-N11	106.9
N10-N11-C7	109.3

C[C@](NCC#N)(Oc1cn[nH]n1)Oc1cn[nH]c1C(F)(F)F

bond	length (Å)
C1-C2	1.511
C2-N3	1.424
N3-C4	1.459
C4-C5	1.466
C5#N6	1.156
C2-O7	1.420
O7-C8	1.356
C8:C9	1.402
C9:N10	1.332
N10:N11	1.321
N11:N12	1.324
C2-O13	1.427
O13-C14	1.363
C14:C15	1.410
C15:N16	1.331
N16:N17	1.335
N17:C18	1.352
C18-C19	1.484
C19-F20	1.340
C19-F21	1.336
C19-F22	1.334
N12:C8	1.328
C18:C14	1.378

angle	value (degrees)
C1-C2-N3	110.9
C1-C2-O7	112.0
C1-C2-O13	112.3
N3-C2-O7	108.3
N3-C2-O13	109.2
O7-C2-O13	103.8
C2-N3-C4	114.2
N3-C4-C5	109.5
C4-C5-N6	179.1
C2-O7-C8	117.1
O7-C8-C9	130.3
O7-C8-N12	120.0
C9-C8-N12	109.6
C8-C9-N10	107.8